**Conformers (computed, isolated molecules, atoms numbered as in the SMILES, hydrogens last, machine-learned potential, ±0.1 kcal/mol)**

C[S@@](=O)COC(=N)Cc1ccc(C(F)(F)F)cc1:

{"conformer": "1", "shape": "C1-S2-C4-O5 -64°; S2-C4-O5-C6 105°; C4-O5-C6-N7 5°; O5-C6-C8-C9 79°; C6-C8-C9-C10 113°", "energy_above_the_lowest_kcal_per_mol": 0.00}
{"conformer": "2", "shape": "C1-S2-C4-O5 162°; S2-C4-O5-C6 -80°; C4-O5-C6-N7 -2°; O5-C6-C8-C9 179°; C6-C8-C9-C10 90°", "energy_above_the_lowest_kcal_per_mol": 0.11}
{"conformer": "3", "shape": "C1-S2-C4-O5 61°; S2-C4-O5-C6 81°; C4-O5-C6-N7 8°; O5-C6-C8-C9 60°; C6-C8-C9-C10 71°", "energy_above_the_lowest_kcal_per_mol": 0.38}
{"conformer": "4", "shape": "C1-S2-C4-O5 62°; S2-C4-O5-C6 82°; C4-O5-C6-N7 10°; O5-C6-C8-C9 61°; C6-C8-C9-C10 -110°", "energy_above_the_lowest_kcal_per_mol": 0.39}
{"conformer": "5", "shape": "C1-S2-C4-O5 177°; S2-C4-O5-C6 175°; C4-O5-C6-N7 3°; O5-C6-C8-C9 180°; C6-C8-C9-C10 94°", "energy_above_the_lowest_kcal_per_mol": 1.27}

CSCC(=N)OCCC#N:

{"conformer": "1", "shape": "C1-S2-C3-C4 72°; S2-C3-C4-N5 18°; C3-C4-O6-C7 -179°; C4-O6-C7-C8 -75°; O6-C7-C8-C9 -53°", "energy_above_the_lowest_kcal_per_mol": 0.00}
{"conformer": "2", "shape": "C1-S2-C3-C4 73°; S2-C3-C4-N5 15°; C3-C4-O6-C7 -177°; C4-O6-C7-C8 76°; O6-C7-C8-C9 57°", "energy_above_the_lowest_kcal_per_mol": 0.22}
{"conformer": "3", "shape": "C1-S2-C3-C4 72°; S2-C3-C4-N5 15°; C3-C4-O6-C7 180°; C4-O6-C7-C8 79°; O6-C7-C8-C9 175°", "energy_above_the_lowest_kcal_per_mol": 0.49}
{"conformer": "4", "shape": "C1-S2-C3-C4 72°; S2-C3-C4-N5 15°; C3-C4-O6-C7 -175°; C4-O6-C7-C8 -80°; O6-C7-C8-C9 -172°", "energy_above_the_lowest_kcal_per_mol": 0.56}
{"conformer": "5", "shape": "C1-S2-C3-C4 72°; S2-C3-C4-N5 16°; C3-C4-O6-C7 179°; C4-O6-C7-C8 -176°; O6-C7-C8-C9 63°", "energy_above_the_lowest_kcal_per_mol": 0.60}